Computed deprotonation enthalpies (isolated molecules, 298.15 K, ±0.5 kcal/mol)

C#CCC(O)C(=O)CCCO:

ion formed: atom, deprotonation enthalpy (kcal/mol)
- C#CCC(O)C(=O)[CH-]CCO: C, 343.8
- C#CC[C-](O)C(=O)CCCO: C, 352.6
- [C-]#CCC(O)C(=O)CCCO: C, 357.3
- C#CCC([O-])C(=O)CCCO: O, 360.9

SCC=CCBr:

- [S-]CC=CCBr: S, 346.6